**Calculated enthalpies of isomers (isolated molecules, 298.15 K, ±0.2 kcal/mol)**

C9H8BrClO

isomer: enthalpy above the lowest of these (kcal/mol)
- O/C(=C\Br)Cc1ccc(Cl)cc1: 0.0
- O/C(=C/Br)Cc1ccc(Cl)cc1: 4.5

C9H17FO3S

- CS(=O)(=O)[C@H]1CCC[C@@](F)(CO)CC1: 0.0
- CS(=O)(=O)[C@H]1CCC[C@](F)(CO)CC1: 0.2